Bonds broken and formed, computed (gas phase, 298.15 K, bond dissociation enthalpies in kJ/mol, ±2 kJ/mol):

NCc1cccc([N+](=O)[O-])n1 + water, O → NCc1cc(O)cc([N+](=O)[O-])n1 + hydrogen, [H][H]; broken C-H in NCc1cccc([N+](=O)[O-])n1 471.8, O-H in water, O 496.4; formed C-O in NCc1cc(O)cc([N+](=O)[O-])n1 472.6, H-H in hydrogen, [H][H] 435.4; ΔH 968.2 - 908.0 = 60.2 kJ/mol